Computed positions (Å), relaxed molecules. Atoms in no particular order

C1: at (0.034, 0.822, 2.005)
H2: at (-1.400, -3.517, -2.660)
H3: at (2.175, -2.423, -1.577)
C4: at (-0.612, -1.265, -1.080)
C5: at (-1.295, -3.889, -1.639)
N6: at (1.223, 4.339, -0.178)
H7: at (-2.155, 1.040, 1.747)
C8: at (-0.781, -0.284, -0.182)
C9: at (2.041, 3.296, 0.000)
C10: at (0.010, 4.240, 0.367)
H11: at (0.718, 0.560, 2.801)
C12: at (-1.393, 0.426, 2.205)
H13: at (-0.197, -1.348, 1.617)
H14: at (1.691, -4.071, -1.983)
H15: at (-1.006, -4.939, -1.672)
C16: at (-0.432, 3.134, 1.087)
H17: at (-2.257, -3.815, -1.134)
C18: at (0.419, 2.049, 1.260)
H19: at (-0.645, 5.090, 0.222)
C20: at (1.691, 2.149, 0.696)
C21: at (-0.534, -0.384, 1.264)
H22: at (1.032, -2.704, -2.904)
H23: at (-0.833, -1.041, -2.122)
H24: at (3.025, 3.384, -0.443)
P25: at (-0.031, -2.941, -0.697)
H26: at (-1.125, 0.684, -0.534)
H27: at (-1.673, -0.020, 3.147)
C28: at (1.345, -3.039, -1.914)
H29: at (2.397, 1.335, 0.792)
H30: at (-1.427, 3.133, 1.511)

Bonds of each atom but hydrogen, with their lengths:
C1: H11 1.082, C12 1.494, C18 1.486, C21 1.525
C4: C8 1.341, H23 1.088, P25 1.815
C5: H2 1.092, H15 1.090, H17 1.089, P25 1.840
N6: C9 1.337, C10 1.333
C8: C4 1.341, C21 1.470, H26 1.086
C9: N6 1.337, C20 1.387, H24 1.083
C10: N6 1.333, C16 1.392, H19 1.083
C12: C1 1.494, H7 1.080, C21 1.510, H27 1.079
C16: C10 1.392, C18 1.390, H30 1.082
C18: C1 1.486, C16 1.390, C20 1.395
C20: C9 1.387, C18 1.395, H29 1.082
C21: C1 1.525, C8 1.470, C12 1.510, H13 1.080
P25: C4 1.815, C5 1.840, C28 1.840
C28: H3 1.087, H14 1.091, H22 1.091, P25 1.840

Double bond: C4=C8
Aromatic bonds: N6:C9, N6:C10, C9:C20, C10:C16, C16:C18, C18:C20

SMILES: CP(C)/C=C\[C@@H]1C[C@@H]1c1ccncc1

Atoms in the order of the SMILES: C28, P25, C5, C4, C8, C21, C12, C1, C18, C16, C10, N6, C9, C20


H1: at (0.944, 0.826, -0.655)
H2: at (-1.245, -0.337, -4.061)
C3: at (-0.092, 0.475, -0.609)
C4: at (-0.920, -0.105, -3.077)
H5: at (0.296, -1.408, 2.302)
C6: at (-0.152, -0.774, 0.289)
N7: at (2.896, 0.220, 1.572)
H8: at (-1.185, -1.112, 0.357)
C9: at (1.789, -0.103, 1.661)
H10: at (-0.192, 0.278, 2.185)
N11: at (-1.513, 2.376, 0.514)
H12: at (0.429, -1.557, -0.194)
C13: at (-0.891, 1.558, -0.014)
C14: at (-0.549, 0.174, -1.967)
C15: at (0.384, -0.509, 1.695)

Bonds of each atom but hydrogen, with their lengths:
C3: H1 1.095, C6 1.539, C13 1.472, C14 1.464
C4: H2 1.062, C14 1.203
C6: C3 1.539, H8 1.089, H12 1.088, C15 1.528
N7: C9 1.157
C9: N7 1.157, C15 1.463
N11: C13 1.155
C13: C3 1.472, N11 1.155
C14: C3 1.464, C4 1.203
C15: H5 1.088, C6 1.528, C9 1.463, H10 1.091

Triple bonds: C4#C14, N7#C9, N11#C13

SMILES: C#C[C@@H](C#N)CCC#N

Atoms in the order of the SMILES: C4, C14, C3, C13, N11, C6, C15, C9, N7


H1: at (-0.933, -0.241, -2.776)
N2: at (-1.754, 2.024, 1.725)
H3: at (-1.008, -0.996, 0.983)
C4: at (-0.319, -1.441, -1.018)
H5: at (0.359, -2.097, 0.930)
C6: at (1.310, 0.122, 2.039)
H7: at (-0.577, 1.938, -1.829)
N8: at (1.662, 0.219, 3.136)
C9: at (-0.882, 1.704, 1.036)
H10: at (0.938, 2.073, 0.116)
C11: at (0.869, -0.017, 0.651)
H12: at (0.534, -1.958, -1.468)
C13: at (-0.351, 1.051, -1.254)
C14: at (0.198, 1.271, 0.137)
H15: at (1.762, -0.172, 0.039)
H16: at (-1.175, -2.104, -1.152)
C17: at (-0.071, -1.211, 0.467)
C18: at (-0.563, -0.163, -1.762)

Bonds of each atom but hydrogen, with their lengths:
N2: C9 1.157
C4: H12 1.094, H16 1.091, C17 1.523, C18 1.499
C6: N8 1.156, C11 1.463
N8: C6 1.156
C9: N2 1.157, C14 1.470
C11: C6 1.463, C14 1.541, H15 1.094, C17 1.531
C13: H7 1.081, C14 1.512, C18 1.333
C14: C9 1.470, H10 1.091, C11 1.541, C13 1.512
C17: H3 1.091, C4 1.523, H5 1.088, C11 1.531
C18: H1 1.082, C4 1.499, C13 1.333

Double bond: C13=C18
Triple bonds: N2#C9, C6#N8

SMILES: N#C[C@@H]1C=CCC[C@@H]1C#N

Atoms in the order of the SMILES: N2, C9, C14, C13, C18, C4, C17, C11, C6, N8


Cl1: at (-0.547, -0.683, 2.232)
N2: at (1.205, 0.576, -0.242)
H3: at (0.630, -1.059, -1.878)
C4: at (-1.088, 0.037, 0.697)
O5: at (1.215, 1.478, 0.576)
H6: at (-2.015, -0.443, 0.408)
H7: at (-1.224, 1.099, 0.863)
C8: at (-0.076, -0.230, -0.362)
N9: at (-0.214, -1.045, -1.301)
O10: at (2.114, 0.271, -0.994)

Bonds of each atom but hydrogen, with their lengths:
Cl1: C4 1.780
N2: O5 1.218, C8 1.518, O10 1.219
C4: Cl1 1.780, H6 1.083, H7 1.083, C8 1.489
O5: N2 1.218
C8: N2 1.518, C4 1.489, N9 1.251
N9: H3 1.022, C8 1.251
O10: N2 1.219

Double bonds: N2=O5, C8=N9

SMILES: N=C(CCl)[N+](=O)[O-]

Atoms in the order of the SMILES: N9, C8, C4, Cl1, N2, O5, O10


C1: at (0.904, 1.626, 0.826)
C2: at (-0.840, 0.321, -0.954)
C3: at (-1.580, -0.275, -1.974)
H4: at (1.983, -1.534, -1.210)
H5: at (-2.579, 0.086, -2.172)
O6: at (0.889, -0.238, 2.994)
H7: at (0.648, -2.598, -3.010)
O8: at (-1.017, 0.911, 3.785)
O9: at (1.268, 0.382, 0.275)
B10: at (-0.069, 0.721, 2.831)
H11: at (-1.641, -1.779, -3.503)
C12: at (0.446, -0.144, -0.699)
C13: at (0.982, -1.197, -1.433)
H14: at (0.600, 2.309, 0.035)
H15: at (-0.934, 0.269, 4.489)
C16: at (0.228, -1.784, -2.438)
H17: at (1.387, -0.398, 2.188)
H18: at (-1.272, 1.110, -0.359)
C19: at (-1.055, -1.322, -2.718)
O20: at (-0.154, 1.546, 1.732)
H21: at (1.808, 1.986, 1.317)

Bonds of each atom but hydrogen, with their lengths:
C1: O9 1.408, H14 1.088, O20 1.395, H21 1.090
C2: C3 1.394, C12 1.391, H18 1.079
C3: C2 1.394, H5 1.081, C19 1.388
O6: B10 1.365, H17 0.961
O8: B10 1.358, H15 0.956
O9: C1 1.408, C12 1.379
B10: O6 1.365, O8 1.358, O20 1.377
C12: C2 1.391, O9 1.379, C13 1.391
C13: H4 1.079, C12 1.391, C16 1.387
C16: H7 1.080, C13 1.387, C19 1.392
C19: C3 1.388, H11 1.081, C16 1.392
O20: C1 1.395, B10 1.377

Aromatic bonds: C2:C3, C2:C12, C3:C19, C12:C13, C13:C16, C16:C19

SMILES: OB(O)OCOc1ccccc1

Atoms in the order of the SMILES: O6, B10, O8, O20, C1, O9, C12, C13, C16, C19, C3, C2


H1: at (-1.300, 0.550, 0.122)
H2: at (-1.898, -1.788, -2.850)
H3: at (0.678, 2.176, -1.637)
H4: at (0.333, 2.389, 0.153)
H5: at (-0.196, -1.677, 0.928)
H6: at (-0.607, -1.940, -1.653)
Cl7: at (2.577, -1.331, 4.891)
H8: at (3.406, 0.811, 3.224)
C9: at (1.025, -1.540, 2.686)
H10: at (2.627, 1.535, 0.983)
C11: at (-1.217, 0.101, -2.033)
C12: at (-0.645, 0.623, -0.743)
C13: at (2.617, 0.274, 2.717)
C14: at (-1.511, -1.389, -1.914)
H15: at (-0.453, 0.245, -2.801)
N16: at (0.762, 0.352, -0.487)
C17: at (2.176, 0.678, 1.465)
H18: at (-3.243, 0.766, -1.659)
H19: at (-2.260, -1.570, -1.140)
H20: at (-2.246, 1.953, -2.503)
C21: at (0.588, -1.129, 1.434)
H22: at (-2.866, 0.542, -3.365)
H23: at (0.585, -2.400, 3.170)
C24: at (-2.464, 0.889, -2.413)
C25: at (2.037, -0.832, 3.322)
C26: at (0.340, 1.734, -0.710)
C27: at (1.157, -0.017, 0.813)

Bonds of each atom but hydrogen, with their lengths:
Cl7: C25 1.733
C9: C21 1.388, H23 1.080, C25 1.389
C11: C12 1.505, C14 1.523, H15 1.093, C24 1.523
C12: H1 1.087, C11 1.505, N16 1.456, C26 1.485
C13: H8 1.081, C17 1.388, C25 1.388
C14: H2 1.089, H6 1.090, C11 1.523, H19 1.092
N16: C12 1.456, C26 1.462, C27 1.408
C17: H10 1.082, C13 1.388, C27 1.395
C21: H5 1.082, C9 1.388, C27 1.395
C24: C11 1.523, H18 1.091, H20 1.090, H22 1.090
C25: Cl7 1.733, C9 1.389, C13 1.388
C26: H3 1.081, H4 1.083, C12 1.485, N16 1.462
C27: N16 1.408, C17 1.395, C21 1.395

Aromatic bonds: C9:C21, C9:C25, C13:C17, C13:C25, C17:C27, C21:C27

SMILES: CC(C)[C@@H]1CN1c1ccc(Cl)cc1

Atoms in the order of the SMILES: C24, C11, C14, C12, C26, N16, C27, C21, C9, C25, Cl7, C13, C17